# Reaction enthalpies from bond strengths, calculated (gas phase, 298.15 K, bond dissociation enthalpies in kJ/mol, from a machine-learned potential, ±2 kJ/mol)

CN(C)CNC[N+](=O)[O-] + hydrogen bromide (Br) → O=[N+]([O-])CBr + CN(C)CN; broken C-N in CN(C)CNC[N+](=O)[O-] 371.0, Br-H in hydrogen bromide (Br) 364.7; formed C-Br in O=[N+]([O-])CBr 265.3, N-H in CN(C)CN 420.6; ΔH 735.7 - 685.9 = 49.8 kJ/mol